## Computed conformers (gas phase, atoms numbered as in the SMILES, hydrogens last, ±0.4 kJ/mol)

### CC[C@H](O)/C=C/[S@](C)=O

conformer: shape, relative energy (kJ/mol)
- 1: C1-C2-C3-O4 -62°; C2-C3-O4-H16 63°; C2-C3-C5-C6 123°; C5-C6-S7-C8 118°, 0.00
- 2: C1-C2-C3-O4 62°; C2-C3-O4-H16 61°; C2-C3-C5-C6 125°; C5-C6-S7-C8 119°, 0.75
- 3: C1-C2-C3-O4 -171°; C2-C3-O4-H16 -58°; C2-C3-C5-C6 -117°; C5-C6-S7-C8 118°, 6.34
- 4: C1-C2-C3-O4 -60°; C2-C3-O4-H16 -64°; C2-C3-C5-C6 -118°; C5-C6-S7-C8 117°, 6.81
- 5: C1-C2-C3-O4 -175°; C2-C3-O4-H16 47°; C2-C3-C5-C6 -112°; C5-C6-S7-C8 117°, 7.56

### CC[C@H](O)/C=C/[S@@](C)=O

- 1: C1-C2-C3-O4 -63°; C2-C3-O4-H16 60°; C2-C3-C5-C6 120°; C5-C6-S7-C8 -118°, 0.00
- 2: C1-C2-C3-O4 -61°; C2-C3-O4-H16 -55°; C2-C3-C5-C6 128°; C5-C6-S7-C8 -117°, 1.41
- 3: C1-C2-C3-O4 63°; C2-C3-O4-H16 -55°; C2-C3-C5-C6 130°; C5-C6-S7-C8 -117°, 2.13
- 4: C1-C2-C3-O4 -175°; C2-C3-O4-H16 -174°; C2-C3-C5-C6 -119°; C5-C6-S7-C8 -118°, 2.36
- 5: C1-C2-C3-O4 -64°; C2-C3-O4-H16 173°; C2-C3-C5-C6 112°; C5-C6-S7-C8 123°, 6.27

### CC[C@H](O)/C=C\[S@](C)=O

- 1: C1-C2-C3-O4 -60°; C2-C3-O4-H16 172°; C2-C3-C5-C6 137°; C5-C6-S7-C8 153°; hydrogen bond O4-H···O9 1.82 Å, 0.00
- 2: C1-C2-C3-O4 60°; C2-C3-O4-H16 169°; C2-C3-C5-C6 143°; C5-C6-S7-C8 150°; hydrogen bond O4-H···O9 1.82 Å, 1.03
- 3: C1-C2-C3-O4 -63°; C2-C3-O4-H16 166°; C2-C3-C5-C6 -162°; C5-C6-S7-C8 92°; hydrogen bond O4-H···O9 1.93 Å, 1.05
- 4: C1-C2-C3-O4 -167°; C2-C3-O4-H16 168°; C2-C3-C5-C6 147°; C5-C6-S7-C8 144°; hydrogen bond O4-H···O9 1.81 Å, 3.71

### CC[C@H](O)/C=C/[N+](=O)[O-]

- 1: C1-C2-C3-O4 -63°; C2-C3-O4-H16 61°; C2-C3-C5-C6 121°; C5-C6-N7-O8 -1°, 0.00
- 2: C1-C2-C3-O4 60°; C2-C3-O4-H16 59°; C2-C3-C5-C6 122°; C5-C6-N7-O8 -1°, 1.02
- 3: C1-C2-C3-O4 -177°; C2-C3-O4-H16 54°; C2-C3-C5-C6 118°; C5-C6-N7-O8 178°, 1.77
- 4: C1-C2-C3-O4 61°; C2-C3-O4-H16 178°; C2-C3-C5-C6 -114°; C5-C6-N7-O8 -178°, 5.38
- 5: C1-C2-C3-O4 -174°; C2-C3-O4-H16 -52°; C2-C3-C5-C6 -120°; C5-C6-N7-O8 -2°, 7.19

18
CC[C@H](O)/C=C/[N+](=O)[O-] conformer 1, 0.00 kJ/mol
C -0.5100 2.5753 0.7506
C -0.5246 1.0568 0.8463
C 0.4762 0.4001 -0.1024
O 0.1828 0.6687 -1.4614
C 0.4836 -1.0780 0.0888
C 0.2035 -1.9407 -0.8781
N 0.2132 -3.3707 -0.6042
O 0.4975 -3.7629 0.5186
O -0.0734 -4.0956 -1.5488
H 0.4827 2.9729 0.9649
H -1.2058 3.0141 1.4626
H -0.8113 2.9193 -0.2393
H -0.2822 0.7491 1.8653
H -1.5174 0.6678 0.6154
H 1.4806 0.7713 0.1430
H 0.2303 1.6161 -1.5982
H 0.7180 -1.4571 1.0747
H -0.0436 -1.7065 -1.8978

18
CC[C@H](O)/C=C/[N+](=O)[O-] conformer 2, 1.02 kJ/mol
C -1.3232 -0.0738 -1.5767
C -1.7396 0.1221 -0.1268
C -0.5992 0.5975 0.7764
O -0.0650 1.8403 0.3539
C 0.5101 -0.3984 0.8097
C 1.7573 -0.1174 0.4592
N 2.7773 -1.1557 0.4985
O 2.4730 -2.2790 0.8743
O 3.8970 -0.8162 0.1370
H -0.5723 -0.8573 -1.6681
H -2.1788 -0.3561 -2.1867
H -0.8994 0.8416 -1.9847
H -2.1372 -0.8067 0.2877
H -2.5447 0.8583 -0.0610
H -0.9870 0.6864 1.7986
H -0.7732 2.4867 0.3565
H 0.2717 -1.4051 1.1271
H 2.1331 0.8330 0.1253

18
CC[C@H](O)/C=C/[N+](=O)[O-] conformer 3, 1.77 kJ/mol
C 1.0553 -0.3843 2.0655
C -0.3300 0.0359 1.5949
C -0.3191 0.8733 0.3162
O -1.6241 1.2996 -0.0310
C 0.2364 0.1074 -0.8361
C -0.4619 -0.1724 -1.9279
N 0.1460 -0.9483 -3.0001
O -0.5760 -1.1867 -3.9599
O 1.3077 -1.3136 -2.8898
H 1.7087 0.4806 2.1849
H 0.9929 -0.8884 3.0276
H 1.5279 -1.0708 1.3655
H -0.8103 0.6359 2.3723
H -0.9645 -0.8349 1.4240
H 0.3323 1.7425 0.4774
H -2.0015 1.7537 0.7244
H 1.2572 -0.2429 -0.7726
H -1.4771 0.1134 -2.1355

18
CC[C@H](O)/C=C/[N+](=O)[O-] conformer 4, 5.38 kJ/mol
C -2.2515 -0.4416 0.3542
C -0.9831 -0.9262 1.0424
C 0.1659 0.0728 1.0024
O -0.2738 1.2432 1.6808
C 0.5721 0.4167 -0.3986
C 1.7579 0.0842 -0.8925
N 2.1226 0.4151 -2.2637
O 3.2301 0.0346 -2.6238
O 1.3300 1.0335 -2.9568
H -2.1020 -0.2984 -0.7153
H -3.0475 -1.1733 0.4769
H -2.5858 0.5006 0.7823
H -0.6356 -1.8580 0.5925
H -1.1871 -1.1309 2.0940
H 1.0227 -0.3643 1.5250
H 0.4476 1.8757 1.6992
H -0.1264 0.9633 -1.0183
H 2.5439 -0.4469 -0.3809

### CC[C@H](O)/C=C\[N+](=O)[O-]

- 1: C1-C2-C3-O4 -63°; C2-C3-O4-H16 169°; C2-C3-C5-C6 -163°; C5-C6-N7-O8 160°; hydrogen bond O4-H···O9 2.12 Å, 0.00
- 2: C1-C2-C3-O4 -175°; C2-C3-O4-H16 169°; C2-C3-C5-C6 -161°; C5-C6-N7-O8 158°; hydrogen bond O4-H···O9 2.16 Å, 0.91
- 3: C1-C2-C3-O4 -64°; C2-C3-O4-H16 65°; C2-C3-C5-C6 -85°; C5-C6-N7-O8 -168°, 2.42
- 4: C1-C2-C3-O4 55°; C2-C3-O4-H16 168°; C2-C3-C5-C6 -166°; C5-C6-N7-O8 164°; hydrogen bond O4-H···O9 2.06 Å, 3.20
- 5: C1-C2-C3-O4 -177°; C2-C3-O4-H16 169°; C2-C3-C5-C6 -109°; C5-C6-N7-O8 17°, 4.93

18
CC[C@H](O)/C=C\[N+](=O)[O-] conformer 1, 0.00 kJ/mol
C -2.3712 -0.5245 -1.1547
C -0.9962 0.1122 -1.2730
C -0.2107 0.0310 0.0212
O -0.9090 0.7812 1.0003
C 1.1805 0.5897 -0.1692
C 2.2519 0.4244 0.6033
N 2.2503 -0.3709 1.8186
O 3.3415 -0.7462 2.2189
O 1.1822 -0.6140 2.3751
H -2.9574 -0.0268 -0.3864
H -2.9118 -0.4610 -2.0973
H -2.2868 -1.5779 -0.8862
H -0.4154 -0.3805 -2.0564
H -1.0859 1.1650 -1.5501
H -0.1372 -1.0141 0.3350
H -0.4933 0.5710 1.8426
H 1.3388 1.2147 -1.0411
H 3.2296 0.8267 0.3994

18
CC[C@H](O)/C=C\[N+](=O)[O-] conformer 2, 0.91 kJ/mol
C 0.0676 -1.5876 -1.7436
C -0.3447 -0.1230 -1.7173
C -0.5047 0.4051 -0.3061
O -0.9950 1.7317 -0.3945
C 0.8172 0.3960 0.4271
C 1.0330 0.4489 1.7393
N -0.0347 0.5110 2.7222
O 0.2495 0.1438 3.8520
O -1.1379 0.9301 2.3806
H -0.6638 -2.2060 -1.2230
H 0.1451 -1.9513 -2.7660
H 1.0340 -1.7460 -1.2639
H 0.3861 0.4968 -2.2411
H -1.2985 0.0122 -2.2259
H -1.2180 -0.2244 0.2327
H -1.2484 1.9823 0.4997
H 1.7128 0.3603 -0.1832
H 2.0005 0.4201 2.2110

18
CC[C@H](O)/C=C\[N+](=O)[O-] conformer 3, 2.42 kJ/mol
C -1.0610 -2.1825 0.0597
C 0.0890 -1.1880 0.1245
C -0.2076 0.0836 -0.6685
O -0.3535 -0.1831 -2.0616
C 0.9394 1.0396 -0.5936
C 1.2388 1.9572 0.3224
N 0.4259 2.2369 1.4909
O 0.7167 3.2485 2.1158
O -0.4828 1.4690 1.7851
H -1.2298 -2.5399 -0.9566
H -0.8503 -3.0558 0.6736
H -1.9840 -1.7320 0.4258
H 0.2761 -0.9045 1.1596
H 1.0020 -1.6353 -0.2730
H -1.1133 0.5463 -0.2744
H -1.1315 -0.7309 -2.1795
H 1.6329 0.9612 -1.4226
H 2.0933 2.6096 0.2723

18
CC[C@H](O)/C=C\[N+](=O)[O-] conformer 4, 3.20 kJ/mol
C 1.1536 -1.4134 -1.6647
C 0.3887 -0.0974 -1.6862
C 0.1831 0.5163 -0.3109
O 1.4567 0.6528 0.2939
C -0.7323 -0.3364 0.5411
C -1.3417 -0.0181 1.6817
N -1.2238 1.2748 2.3320
O -2.0608 1.5255 3.1852
O -0.3145 2.0344 2.0055
H 0.6242 -2.1877 -1.1090
H 1.3007 -1.7828 -2.6777
H 2.1278 -1.2780 -1.2020
H 0.9349 0.6303 -2.2865
H -0.5903 -0.2270 -2.1539
H -0.2800 1.4993 -0.4289
H 1.3243 1.2127 1.0656
H -0.9405 -1.3403 0.1908
H -2.0102 -0.6650 2.2239

### CC[C@H](O)/C=C/c1ccc(N)cc1

- 1: C1-C2-C3-O4 -174°; C2-C3-O4-H20 -172°; C2-C3-C5-C6 -123°; C5-C6-C7-C8 175°; C9-C10-N11-H25 26°, 0.00
- 2: C1-C2-C3-O4 -60°; C2-C3-O4-H20 -174°; C2-C3-C5-C6 -123°; C5-C6-C7-C8 -4°; C9-C10-N11-H25 157°, 0.40
- 3: C1-C2-C3-O4 -61°; C2-C3-O4-H20 -174°; C2-C3-C5-C6 -123°; C5-C6-C7-C8 -178°; C9-C10-N11-H25 26°, 0.41
- 4: C1-C2-C3-O4 64°; C2-C3-O4-H20 -174°; C2-C3-C5-C6 -120°; C5-C6-C7-C8 1°; C9-C10-N11-H25 -157°, 3.29
- 5: C1-C2-C3-O4 -57°; C2-C3-O4-H20 -76°; C2-C3-C5-C6 2°; C5-C6-C7-C8 -176°; C9-C10-N11-H25 157°, 6.56